## Deprotonation enthalpies (computed, gas phase, 298.15 K, ±2 kJ/mol)

### CC(C)N1CCN(N)CC1

ion formed	atom	deprotonation enthalpy (kJ/mol)
CC(C)N1CCN([NH-])CC1	N	1636

### CC(C)N1CCN(O)CC1

ion formed	atom	deprotonation enthalpy (kJ/mol)
CC(C)N1CCN([O-])CC1	O	1566

### CC(C)N1CCN(S(C)(=O)=O)CC1

ion formed	atom	deprotonation enthalpy (kJ/mol)
[CH2-]S(=O)(=O)N1CCN(C(C)C)CC1	C	1534